Calculated conformers (isolated molecules, atoms numbered as in the SMILES, hydrogens last, from a machine-learned potential, ±0.1 kcal/mol):

**OCC/C(=C/[C@@H]1CCC[C@@H]2CSC[C@@H](CCO)[C@@H]21)c1ncccn1**

conformer: shape | ΔE (kcal/mol)
- 1: H25-O1-C2-C3 102°; O1-C2-C3-C4 -69°; C2-C3-C4-C5 87°; C4-C5-C6-C7 -140°; C13-C14-C15-C16 -72° | 0.00
- 2: H25-O1-C2-C3 -74°; O1-C2-C3-C4 53°; C2-C3-C4-C5 -130°; C4-C5-C6-C7 -135°; C13-C14-C15-C16 -171°; hydrogen bond O1-H···N24 2.15 Å; hydrogen bond O17-H···N20 1.94 Å | 0.42
- 3: H25-O1-C2-C3 -72°; O1-C2-C3-C4 52°; C2-C3-C4-C5 -126°; C4-C5-C6-C7 11°; C13-C14-C15-C16 -162°; hydrogen bond O1-H···N24 2.12 Å | 4.19
- 4: H25-O1-C2-C3 -62°; O1-C2-C3-C4 176°; C2-C3-C4-C5 110°; C4-C5-C6-C7 -143°; C13-C14-C15-C16 -56° | 6.38
- 5: H25-O1-C2-C3 178°; O1-C2-C3-C4 176°; C2-C3-C4-C5 8°; C4-C5-C6-C7 -142°; C13-C14-C15-C16 -59° | 6.59

**OCC/C(=C/[C@@H]1CCC[C@@H]2CSC[C@H](CCO)[C@H]21)c1ncccn1**

- 1: H25-O1-C2-C3 -45°; O1-C2-C3-C4 88°; C2-C3-C4-C5 96°; C4-C5-C6-C7 -94°; C13-C14-C15-C16 55°; C5 on C6 equatorial; C11 on C10 equatorial; C14 on C18 equatorial; C9 on C10 equatorial; C15 on C14 equatorial; C6 on C18 equatorial; hydrogen bond O1-H···N20 1.91 Å | 0.00
- 2: H25-O1-C2-C3 -70°; O1-C2-C3-C4 55°; C2-C3-C4-C5 -135°; C4-C5-C6-C7 50°; C13-C14-C15-C16 -60°; C5 on C6 equatorial; C11 on C10 equatorial; C14 on C18 equatorial; C9 on C10 equatorial; C15 on C14 equatorial; C6 on C18 equatorial; hydrogen bond O1-H···N24 2.21 Å; hydrogen bond O17-H···O1 1.96 Å | 0.73
- 3: H25-O1-C2-C3 -65°; O1-C2-C3-C4 61°; C2-C3-C4-C5 95°; C4-C5-C6-C7 83°; C13-C14-C15-C16 60°; C5 on C6 equatorial; C11 on C10 equatorial; C14 on C18 equatorial; C9 on C10 equatorial; C15 on C14 equatorial; C6 on C18 equatorial; hydrogen bond O1-H···N20 2.20 Å | 3.00
- 4: H25-O1-C2-C3 -172°; O1-C2-C3-C4 -68°; C2-C3-C4-C5 0°; C4-C5-C6-C7 -96°; C13-C14-C15-C16 56°; C5 on C6 equatorial; C11 on C10 equatorial; C14 on C18 equatorial; C9 on C10 equatorial; C15 on C14 equatorial; C6 on C18 equatorial | 3.27
- 5: H25-O1-C2-C3 -172°; O1-C2-C3-C4 -174°; C2-C3-C4-C5 106°; C4-C5-C6-C7 -124°; C13-C14-C15-C16 155° | 3.54

**COc1ccc(CNC(=O)CCC(=O)O)cc1**

- 1: C1-O2-C3-C4 1°; C5-C6-C7-N8 -90°; C6-C7-N8-C9 77°; C7-N8-C9-O10 20°; N8-C9-C11-C12 94°; hydrogen bond N8-H···O14 2.23 Å | 0.00
- 2: C1-O2-C3-C4 -1°; C5-C6-C7-N8 79°; C6-C7-N8-C9 -87°; C7-N8-C9-O10 -5°; N8-C9-C11-C12 158° | 1.59
- 3: C1-O2-C3-C4 0°; C5-C6-C7-N8 101°; C6-C7-N8-C9 90°; C7-N8-C9-O10 3°; N8-C9-C11-C12 146°; hydrogen bond O15-H···O10 1.70 Å | 1.65
- 4: C1-O2-C3-C4 -179°; C5-C6-C7-N8 77°; C6-C7-N8-C9 -172°; C7-N8-C9-O10 6°; N8-C9-C11-C12 94°; hydrogen bond N8-H···O14 2.23 Å | 1.88
- 5: C1-O2-C3-C4 180°; C5-C6-C7-N8 99°; C6-C7-N8-C9 156°; C7-N8-C9-O10 -6°; N8-C9-C11-C12 -144° | 1.89

**CO[C@@]1(C(C)C)CC[C@@H]2S[C@@H](C(F)(F)C#N)C[C@@H](SC)[C@@H]2[C@@H](F)C1**

- 1: C1-O2-C3-C4 54°; O2-C3-C4-C5 178°; S10-C11-C12-F13 -56°; C17-C18-S19-C20 -56° | 0.00
- 2: C1-O2-C3-C4 54°; O2-C3-C4-C5 178°; S10-C11-C12-F13 -56°; C17-C18-S19-C20 72° | 0.60
- 3: C1-O2-C3-C4 58°; O2-C3-C4-C5 54°; S10-C11-C12-F13 -179°; C17-C18-S19-C20 -74° | 1.48
- 4: C1-O2-C3-C4 -168°; O2-C3-C4-C5 -50°; S10-C11-C12-F13 -179°; C17-C18-S19-C20 52° | 1.68
- 5: C1-O2-C3-C4 54°; O2-C3-C4-C5 178°; S10-C11-C12-F13 67°; C17-C18-S19-C20 72° | 2.00

**CO[C@@]1(C(C)C)CC[C@@H]2S[C@H](C(F)(F)C#N)C[C@@H](SC)[C@@H]2[C@H](F)C1**

- 1: C1-O2-C3-C4 -56°; O2-C3-C4-C5 -53°; S10-C11-C12-F13 173°; C17-C18-S19-C20 -76° | 0.00
- 2: C1-O2-C3-C4 -60°; O2-C3-C4-C5 -180°; S10-C11-C12-F13 -77°; C17-C18-S19-C20 65°; C8 on C9 axial; C12 on C11 axial; S19 on C18 equatorial; C22 on C21 equatorial | 1.25
- 3: C1-O2-C3-C4 55°; O2-C3-C4-C5 176°; S10-C11-C12-F13 -71°; C17-C18-S19-C20 -77° | 2.47
- 4: C1-O2-C3-C4 -55°; O2-C3-C4-C5 -176°; S10-C11-C12-F13 171°; C17-C18-S19-C20 60° | 2.63
- 5: C1-O2-C3-C4 54°; O2-C3-C4-C5 176°; S10-C11-C12-F13 172°; C17-C18-S19-C20 54° | 3.18

**CO[C@@]1(C(C)C)CC[C@@H]2S[C@H](C(F)(F)C#N)C[C@H](SC)[C@H]2[C@H](F)C1**

- 1: C1-O2-C3-C4 62°; O2-C3-C4-C5 171°; S10-C11-C12-F13 174°; C17-C18-S19-C20 -59°; C8 on C9 equatorial; C12 on C11 equatorial; S19 on C18 equatorial; C22 on C21 equatorial | 0.00
- 2: C1-O2-C3-C4 62°; O2-C3-C4-C5 46°; S10-C11-C12-F13 -64°; C17-C18-S19-C20 -60°; C8 on C9 equatorial; C12 on C11 equatorial; S19 on C18 equatorial; C22 on C21 equatorial | 0.83
- 3: C1-O2-C3-C4 53°; O2-C3-C4-C5 -176°; S10-C11-C12-F13 -69°; C17-C18-S19-C20 156° | 1.49
- 4: C1-O2-C3-C4 59°; O2-C3-C4-C5 174°; S10-C11-C12-F13 -60°; C17-C18-S19-C20 99° | 2.16
- 5: C1-O2-C3-C4 -170°; O2-C3-C4-C5 53°; S10-C11-C12-F13 -65°; C17-C18-S19-C20 138°; C8 on C9 equatorial; C12 on C11 equatorial; S19 on C18 equatorial; C22 on C21 equatorial | 2.39